Computed enthalpies of isomers (gas phase, 298.15 K)

C9H11NO (±0.2 kcal/mol)

| isomer | relative enthalpy (kcal/mol) |
| --- | --- |
| N#CCC1=CCC[C@H]1[C@H]1CO1 | 0.3 |
| N#CCC1=CCC[C@H]1[C@@H]1CO1 | 0.0 |

C16H20N4O3S (±1 kcal/mol)

| isomer | relative enthalpy (kcal/mol) |
| --- | --- |
| O=S(=O)(c1cnnc2c1CCCCCC2)[C@H]1CCc2onnc2C1 | 40.1 |
| CCc1c(N(C)c2noc(C)n2)ccc(SC)c1/C=N/OC(C)=O | 29.7 |
| O=C(N[C@H](CO)[C@@H]1CN[C@@H](SCc2conn2)C1)c1ccccc1 | 12.2 |
| O=C(Nc1cnsc1)N[C@H]1CCc2cccc(N(O)CO)c2CC1 | 0.0 |

C10H6N2O3 (±0.7 kcal/mol)

| isomer | relative enthalpy (kcal/mol) |
| --- | --- |
| O=Cc1ccc2ccc([N+](=O)[O-])nc2c1 | 1.2 |
| O=Cc1ccc2ccc([N+](=O)[O-])cc2n1 | 0.0 |

C7H9NO2 (±0.2 kcal/mol)

| isomer | relative enthalpy (kcal/mol) |
| --- | --- |
| C=C[C@H](C#N)O/C=C/OC | 1.1 |
| C=C[C@H](C#N)O/C=C\OC | 0.0 |